Interaction energies (calculated, isolated molecules, molecules kept rigid in the shapes that they have in contact, zero with the same shapes far apart, from a machine-learned potential, ±0.1 kcal/mol)

CNC(=O)C[SiH3] and chlorobenzene, Clc1ccccc1, N···Cl:

distance (Å): interaction energy (kcal/mol)
- 3.17: -3.9
- 3.37: -6.3
- 3.57: -6.9
- 3.77: -6.5
- 3.97: -5.8
- 4.27: -4.6
- 4.57: -3.6
- 5.07: -2.3
- 5.57: -1.5
- 6.57: -0.7
- 7.57: -0.4
- 9.57: -0.2

BCCC=C and chloroform, ClC(Cl)Cl, B···Cl:

- 2.40: -2.7
- 2.60: -5.4
- 2.80: -6.1
- 3.00: -5.7
- 3.20: -5.0
- 3.50: -3.9
- 3.80: -2.9
- 4.30: -1.7
- 4.80: -1.0
- 5.80: -0.3
- 6.80: -0.1
- 8.80: 0.0

NC(=O)CC=S and aniline, Nc1ccccc1, H···N:

- 1.68: -5.4
- 1.88: -9.2
- 2.08: -10.1
- 2.28: -9.6
- 2.48: -8.5
- 2.78: -6.7
- 3.08: -5.1
- 3.58: -3.1
- 4.08: -2.0
- 5.08: -0.8
- 6.08: -0.4
- 8.08: -0.1